Proton affinities (computed, gas phase, 298.15 K, from a machine-learned potential, ±2 kJ/mol)

**CSC1(C)CCCCO1**

ion formed	atom	proton affinity (kJ/mol)
C[SH+]C1(C)CCCCO1	S	882
CSC1(C)CCCC[OH+]1	O	863

**CCC(=O)CCl**

ion formed	atom	proton affinity (kJ/mol)
CCC(=[OH+])CCl	O	811

**CC(=O)NCOC1CS1**

ion formed	atom	proton affinity (kJ/mol)
CC(=[OH+])NCOC1CS1	O	904